Molecules relaxed and distorted, calculated positions (Å). Atoms in the order of the SMILES, hydrogens last

O=C(O)CCCCC(=O)OO:

4336 meV higher:
{"atoms": ["O", "C", "O", "C", "C", "C", "C", "C", "O", "O", "O", "H", "H", "H", "H", "H", "H", "H", "H", "H", "H"],
 "positions": [[1.383, 2.147, -1.305], [0.418, 2.792, -0.856], [0.362, 4.005, -0.397], [-0.909, 2.102, -0.624], [-1.001, 0.652, -0.904], [-0.193, -0.201, 0.349], [-0.192, -1.757, -0.018], [0.442, -2.473, 0.943], [0.038, -2.226, 2.211], [1.138, -3.526, 0.515], [1.491, -4.291, 1.832], [1.29, 4.347, -0.518], [-1.329, 2.361, 0.369], [-1.472, 2.734, -1.354], [-1.856, 0.385, -1.052], [-0.359, 0.517, -1.956], [-0.708, 0.056, 1.071], [0.755, 0.256, 0.341], [0.356, -1.822, -1.007], [-1.297, -2.061, -0.241], [1.211, -3.695, 2.49]]}

Relaxed:
{"atoms": ["O", "C", "O", "C", "C", "C", "C", "C", "O", "O", "O", "H", "H", "H", "H", "H", "H", "H", "H", "H", "H"],
 "positions": [[1.444, 2.204, -1.213], [0.458, 2.737, -0.775], [0.456, 4.012, -0.336], [-0.906, 2.113, -0.663], [-0.892, 0.616, -0.922], [-0.216, -0.165, 0.196], [-0.202, -1.658, -0.102], [0.358, -2.447, 1.044], [0.186, -2.24, 2.221], [1.098, -3.481, 0.602], [1.587, -4.258, 1.709], [1.354, 4.344, -0.461], [-1.306, 2.347, 0.324], [-1.544, 2.633, -1.38], [-1.921, 0.27, -1.033], [-0.382, 0.423, -1.867], [-0.737, 0.004, 1.139], [0.808, 0.188, 0.322], [0.365, -1.884, -1.003], [-1.221, -2.021, -0.258], [1.214, -3.742, 2.455]]}

C=C(C)CC(=O)NCc1ccc(C)cc1:

Relaxed:
{"atoms": ["C", "C", "C", "C", "C", "O", "N", "C", "C", "C", "C", "C", "C", "C", "C", "H", "H", "H", "H", "H", "H", "H", "H", "H", "H", "H", "H", "H", "H", "H", "H", "H"],
 "positions": [[-2.017, 2.918, -1.775], [-0.737, 2.643, -1.509], [0.037, 1.597, -2.255], [0.01, 3.353, -0.414], [0.391, 2.433, 0.739], [1.492, 2.465, 1.263], [-0.604, 1.607, 1.15], [-0.373, 0.564, 2.133], [0.001, -0.751, 1.497], [1.241, -0.9, 0.871], [1.576, -2.094, 0.251], [0.688, -3.175, 0.237], [1.073, -4.47, -0.42], [-0.544, -3.021, 0.863], [-0.885, -1.822, 1.487], [-2.551, 2.397, -2.558], [-2.552, 3.682, -1.226], [-0.57, 1.131, -3.028], [0.919, 2.039, -2.719], [0.39, 0.818, -1.575], [0.945, 3.768, -0.788], [-0.589, 4.171, -0.013], [-1.412, 1.533, 0.552], [0.43, 0.919, 2.777], [-1.272, 0.446, 2.736], [1.939, -0.072, 0.879], [2.541, -2.195, -0.229], [1.822, -4.997, 0.171], [1.497, -4.298, -1.408], [0.211, -5.125, -0.53], [-1.247, -3.844, 0.866], [-1.849, -1.724, 1.969]]}

1917 meV higher:
{"atoms": ["C", "C", "C", "C", "C", "O", "N", "C", "C", "C", "C", "C", "C", "C", "C", "H", "H", "H", "H", "H", "H", "H", "H", "H", "H", "H", "H", "H", "H", "H", "H", "H"],
 "positions": [[-2.017, 2.918, -1.775], [-0.737, 2.643, -1.509], [0.037, 1.597, -2.255], [0.01, 3.353, -0.414], [0.391, 2.433, 0.739], [1.492, 2.465, 1.263], [-0.604, 1.607, 1.15], [-0.373, 0.564, 2.133], [0.001, -0.751, 1.497], [1.241, -0.9, 0.871], [1.576, -2.094, 0.251], [0.935, -3.206, 0.112], [1.073, -4.47, -0.42], [-0.544, -3.021, 0.863], [-0.885, -1.822, 1.487], [-2.551, 2.397, -2.558], [-2.552, 3.682, -1.226], [-0.57, 1.131, -3.028], [0.919, 2.039, -2.719], [0.39, 0.818, -1.575], [0.945, 3.768, -0.788], [-0.589, 4.171, -0.013], [-1.412, 1.533, 0.552], [0.43, 0.919, 2.777], [-1.272, 0.446, 2.736], [1.939, -0.072, 0.879], [2.541, -2.195, -0.229], [1.822, -4.997, 0.171], [1.497, -4.298, -1.408], [0.211, -5.125, -0.53], [-1.247, -3.844, 0.866], [-1.849, -1.724, 1.969]]}

CC(=O)C/C=C\C=C\[N+](=O)[O-]:

411 meV higher:
{"atoms": ["C", "C", "O", "C", "C", "C", "C", "C", "N", "O", "O", "H", "H", "H", "H", "H", "H", "H", "H", "H"],
 "positions": [[-0.462, 3.527, 0.119], [0.639, 2.561, 0.332], [1.601, 2.801, 1.018], [0.426, 1.203, -0.386], [1.399, 0.164, 0.128], [1.124, -1.149, 0.255], [-0.135, -1.817, -0.013], [-0.301, -3.089, 0.107], [-1.601, -3.716, -0.221], [-2.506, -2.973, -0.613], [-1.646, -4.875, -0.088], [-1.399, 3.189, 0.591], [-0.178, 4.509, 0.486], [-0.725, 3.65, -0.984], [-0.595, 0.868, -0.208], [0.611, 1.444, -1.398], [2.359, 0.499, 0.357], [1.908, -1.785, 0.601], [-0.96, -1.179, -0.399], [0.41, -3.848, 0.423]]}

Relaxed:
{"atoms": ["C", "C", "O", "C", "C", "C", "C", "C", "N", "O", "O", "H", "H", "H", "H", "H", "H", "H", "H", "H"],
 "positions": [[-0.468, 3.554, 0.1], [0.624, 2.544, 0.331], [1.593, 2.783, 1.012], [0.438, 1.201, -0.36], [1.394, 0.161, 0.124], [1.139, -1.15, 0.259], [-0.126, -1.782, -0.049], [-0.314, -3.098, 0.079], [-1.597, -3.695, -0.237], [-2.514, -2.976, -0.611], [-1.668, -4.911, -0.1], [-1.376, 3.221, 0.604], [-0.168, 4.52, 0.492], [-0.699, 3.632, -0.963], [-0.604, 0.896, -0.261], [0.593, 1.387, -1.429], [2.377, 0.526, 0.388], [1.929, -1.795, 0.62], [-0.962, -1.194, -0.4], [0.411, -3.825, 0.405]]}